## Computed tautomeric equilibria (isolated molecules, 298.15 K, ±0.3 to 1 kcal/mol)

tautomer A	tautomer B	ΔH (A to B) (kcal/mol)	ΔG (A to B) (kcal/mol)
CNc1nnc[nH]1	CNc1ncn[nH]1	-6.7	-6.8
CNc1nc[nH]n1	CNc1ncn[nH]1	1.1	0.9
CN=c1[nH]cn[nH]1	CNc1ncn[nH]1	-13.2	-12.3
CNc1ncnc(CC2SCCC2=C(O)C2CCCCCCC2)n1	CNc1ncnc(CC2SCCC2C(=O)C2CCCCCCC2)n1	-8.6	-8.8
CN=C1N=CNC(=CC2SCCC2C(=O)C2CCCCCCC2)N1	CNc1ncnc(CC2SCCC2C(=O)C2CCCCCCC2)n1	-24.2	-24.5
CN=c1nc[nH]c(CC2SCCC2C(=O)C2CCCCCCC2)n1	CNc1ncnc(CC2SCCC2C(=O)C2CCCCCCC2)n1	-24.5	-24.5
CN=c1nc(CC2SCCC2C(=O)C2CCCCCCC2)nc[nH]1	CNc1ncnc(CC2SCCC2C(=O)C2CCCCCCC2)n1	-18.7	-18.0
CN=c1[nH]cnc(P(C)C[Si](C)(C)C)c1C=O	CNc1ncnc(P(C)C[Si](C)(C)C)c1C=O	-21.2	-21.2
CN=C1N=CN=C(P(C)C[Si](C)(C)C)C1C=O	CNc1ncnc(P(C)C[Si](C)(C)C)c1C=O	-35.6	-34.9
CN=c1nc[nH]c(P(C)C[Si](C)(C)C)c1C=O	CNc1ncnc(P(C)C[Si](C)(C)C)c1C=O	-21.1	-20.6
CN=c1nc[nH]s1	CNc1ncns1	-19.4	-19.1
CN=c1[nH]cns1	CNc1ncns1	-9.6	-9.1
CN=c1[nH]n(C#N)cc1CN	CNc1nn(C#N)cc1CN	-21.6	-21.4
CN=c1[nH]n(C)cc1C	CNc1nn(C)cc1C	-19.3	-20.4
CNc1nnn[nH]1	CNc1nn[nH]n1	-2.5	-2.3
CN=c1[nH]nn[nH]1	CNc1nn[nH]n1	-13.5	-12.7
CN=c1[nH]nc(F)o1	CNc1nnc(F)o1	-6.8	-6.3
CN=c1[nH]nc(NO)o1	CNc1nnc(NO)o1	-6.9	-6.5
CNc1n[nH]c(=NO)o1	CNc1nnc(NO)o1	-2.9	-2.9
CNc1nc(=S)[nH][nH]1	CNc1nnc(S)[nH]1	-1.6	-2.4
CNc1n[nH]c(S)n1	CNc1nnc(S)[nH]1	8.0	8.1
CNc1n[nH]c(=S)[nH]1	CNc1nnc(S)[nH]1	10.7	9.9